Effects of one substituent (computed, gas phase):

Length of the C-N bond

| substituent | molecule | length of the C-N bond (Å) |
| --- | --- | --- |
| methoxycarbonyl | COC(=O)CNS(=O)(=O)CC(F)(F)F | 1.441 |
| nitro | O=[N+]([O-])CNS(=O)(=O)CC(F)(F)F | 1.408 |
| cyclopropyl | O=S(=O)(CC(F)(F)F)NCC1CC1 | 1.464 |
| chloro | O=S(=O)(CC(F)(F)F)NCCl | 1.421 |
| dimethylamino | CN(C)CNS(=O)(=O)CC(F)(F)F | 1.448 |
| carbamoyl | NC(=O)CNS(=O)(=O)CC(F)(F)F | 1.446 |
| cyano | N#CCNS(=O)(=O)CC(F)(F)F | 1.451 |
| acetyl | CC(=O)CNS(=O)(=O)CC(F)(F)F | 1.446 |
| amino | NCNS(=O)(=O)CC(F)(F)F | 1.479 |
| phenyl | O=S(=O)(CC(F)(F)F)NCc1ccccc1 | 1.467 |
| trifluoromethyl | O=S(=O)(CC(F)(F)F)NCC(F)(F)F | 1.440 |
| formyl | O=CCNS(=O)(=O)CC(F)(F)F | 1.448 |
| benzyl | O=S(=O)(CC(F)(F)F)NCCc1ccccc1 | 1.457 |
| acetamido | CC(=O)NCNS(=O)(=O)CC(F)(F)F | 1.461 |
| mercapto | O=S(=O)(CC(F)(F)F)NCS | 1.456 |
| aminomethyl | NCCNS(=O)(=O)CC(F)(F)F | 1.463 |
| acetoxy | CC(=O)OCNS(=O)(=O)CC(F)(F)F | 1.425 |
| methoxy | COCNS(=O)(=O)CC(F)(F)F | 1.447 |
| carboxy | O=C(O)CNS(=O)(=O)CC(F)(F)F | 1.440 |
| fluoro | O=S(=O)(CC(F)(F)F)NCF | 1.418 |

Length of the C=N bond

| substituent | molecule | length of the C=N bond (Å) |
| --- | --- | --- |
| H | C=C(C)C(C)=N | 1.281 |
| hydroxy | C=C(C)C(=N)CO | 1.277 |
| propynyl | C=C(C)C(=N)CC#CC | 1.276 |
| aminomethyl | C=C(C)C(=N)CCN | 1.282 |
| carbamoyl | C=C(C)C(=N)CC(N)=O | 1.282 |
| methoxy | C=C(C)C(=N)COC | 1.276 |
| acetoxy | C=C(C)C(=N)COC(C)=O | 1.275 |

Length of the C=S bond

| substituent | molecule | length of the C=S bond (Å) |
| --- | --- | --- |
| phenoxy | CC(=S)Oc1ccccc1 | 1.624 |
| ethyl | CCC(C)=S | 1.624 |
| difluoromethyl | CC(=S)C(F)F | 1.615 |
| formyl | CC(=S)C=O | 1.620 |
| 2-hydroxyethyl | CC(=S)CCO | 1.628 |
| 2-thienyl | CC(=S)c1cccs1 | 1.634 |
| methoxymethyl | COCC(C)=S | 1.621 |
| acetamido | CC(=O)NC(C)=S | 1.637 |
| benzyl | CC(=S)Cc1ccccc1 | 1.623 |
| hydroxy | CC(O)=S | 1.626 |
| methylthio | CSC(C)=S | 1.630 |
| ethynyl | C#CC(C)=S | 1.628 |
| cyano | CC(=S)C#N | 1.620 |
| hydroxymethyl | CC(=S)CO | 1.621 |
| allyl | C=CCC(C)=S | 1.622 |
| 4-nitrophenyl | CC(=S)c1ccc([N+](=O)[O-])cc1 | 1.630 |
| 2-oxopropyl | CC(=O)CC(C)=S | 1.624 |
| dimethylamino | CC(=S)N(C)C | 1.659 |
| 4-chlorophenyl | CC(=S)c1ccc(Cl)cc1 | 1.632 |
| cyclopropyl | CC(=S)C1CC1 | 1.630 |